**Isomers, computed (gas phase, 298.15 K, ±0.01 eV)**

**C12H14N2O2**

isomer	relative enthalpy (eV)
C=CO[C@H](/C=C\c1ccc(N)cc1)C(N)=O	0.001
C=CO[C@H](/C=C/c1ccc(N)cc1)C(N)=O	0.000

**C10H16O2**

isomer	relative enthalpy (eV)
OCC[C@@H]1C=C[C@@H](CCO)C=C1	0.019
OCC[C@@H]1C=C[C@H](CCO)C=C1	0.000

**C7H13F2N**

isomer	relative enthalpy (eV)
CN(C)[C@H]1CC[C@H]1C(F)F	0.047
CN(C)[C@H]1CC[C@@H]1C(F)F	0.000

**C10H14N2O**

isomer	relative enthalpy (eV)
CC(C)(C)c1cccc(/C=N\O)n1	0.024
CC(C)(C)c1cccc(/C=N/O)n1	0.000